Isomers, calculated (gas phase, 298.15 K)

**C9H16F3N (±0.6 kcal/mol)**

| isomer | ΔH relative to the lowest isomer listed (kcal/mol) |
| --- | --- |
| CN(C)[C@@H]1CCC[C@H](C(F)(F)F)C1 | 0.0 |
| CN(C)[C@H]1CC[C@H](C(F)(F)F)CC1 | 0.1 |

**C5H4F3N (±0.19 kcal/mol)**

| isomer | ΔH relative to the lowest isomer listed (kcal/mol) |
| --- | --- |
| N#CC/C=C/C(F)(F)F | 0.0 |
| N#CC/C=C\C(F)(F)F | 3.1 |

**C8H15FN2OS (±0.6 kcal/mol)**

| isomer | ΔH relative to the lowest isomer listed (kcal/mol) |
| --- | --- |
| CC(=O)N[C@@]1(N(C)C)CCS[C@H]1F | 0.0 |
| CN(C)[C@@H]1[C@@H]2CSCO[C@@H]2N[C@H]1F | 19.0 |
| CN(C)[C@@]1(/C=N\O)CCC[C@H](F)S1 | 50.0 |

**C5H8N2O (±0.18 kcal/mol)**

| isomer | ΔH relative to the lowest isomer listed (kcal/mol) |
| --- | --- |
| N#CCO/C=C/CN | 0.0 |
| N#CCO/C=C\CN | 1.1 |

**C8H7F3O2 (±0.6 kcal/mol)**

| isomer | ΔH relative to the lowest isomer listed (kcal/mol) |
| --- | --- |
| C#C[C@@H]1CC[C@@H](OC(F)(F)F)C1=O | 0.0 |
| C#CC/C=C/C(=O)COC(F)(F)F | 13.2 |
| C#CC(=C)CO/C=C\OC(F)(F)F | 36.4 |

**C10H17N4O3PS3 (±0.3 kcal/mol)**

| isomer | ΔH relative to the lowest isomer listed (kcal/mol) |
| --- | --- |
| CO[C@@H]1Cc2nc(P(C)C)nnc2[C@](SC)(S(N)(=O)=O)S1 | 0.0 |
| CO[C@@H]1Cc2nc(P(C)C)nnc2[C@@](SC)(S(N)(=O)=O)S1 | 0.7 |